Calculated reaction thermochemistry (gas phase, 298.15 K, ±0.6 kcal/mol):

reaction: type | ΔH (kcal/mol) | ΔG (kcal/mol)
COCC=NCBr + ClCl → COC(Cl)C=NCBr + Cl: chlorination of a saturated carbon | -33.0 | -32.3
COCC=NCBr + Cl → COCC=NCCl + Br: exchange of bromine for chlorine | 2.1 | 2.1
COCC=NCC#N + C → CC#N + CN=CCOC: exchange of groups with methane | -1.0 | -2.2
COCC=NCC#N + C → C#N + CCN=CCOC: exchange of groups with methane | 5.4 | 5.1